## Enthalpies of isomers of C11H9NOS, calculated (gas phase, 298.15 K, ±0.01 eV)

isomer	ΔH relative to the lowest isomer listed (eV)
C=C/C=C(\CC#N)C(=O)c1cccs1	0.000
C=C/C=C(/CC#N)C(=O)c1cccs1	0.019